Conformers of CN(/C=C/F)CCCl, computed (gas phase, atoms numbered as in the SMILES, hydrogens last, from a machine-learned potential, ±0.1 kcal/mol)

conformer: shape, relative energy (kcal/mol)
- 1: C1-N2-C3-C4 -3°; C1-N2-C6-C7 -79°; N2-C6-C7-Cl8 72°, 0.00
- 2: C1-N2-C3-C4 -7°; C1-N2-C6-C7 80°; N2-C6-C7-Cl8 -178°, 0.25
- 3: C1-N2-C3-C4 151°; C1-N2-C6-C7 -69°; N2-C6-C7-Cl8 -178°, 0.76
- 4: C1-N2-C3-C4 156°; C1-N2-C6-C7 -79°; N2-C6-C7-Cl8 75°, 1.38
- 5: C1-N2-C3-C4 149°; C1-N2-C6-C7 -53°; N2-C6-C7-Cl8 -61°, 2.86